# Geometry, calculated (isolated molecules, Å, at the energy minimum)

15
C6H7ClO
H 2.64 1.48 -0.45
C -1.91 -2.66 1.36
O 0.31 0.97 -1.98
H -0.57 0.63 0.93
H 0.80 -0.42 0.77
C 0.60 0.99 -0.80
H 1.64 2.84 -0.98
C -0.90 -1.00 -0.46
C 1.67 1.96 -0.35
Cl 1.52 2.47 1.35
C -0.01 0.04 0.20
H -1.70 -0.51 -1.01
H -2.31 -3.31 2.09
H -0.32 -1.56 -1.20
C -1.46 -1.92 0.52
SMILES: C#CCCC(=O)CCl

16
C9H5FO
H 0.15 1.64 3.22
F -0.42 -2.47 -0.76
H -0.41 -1.80 1.75
C 0.23 1.08 -0.76
C -0.23 -1.00 1.05
H 0.41 1.87 -1.47
C 0.22 1.33 0.60
O -0.22 -0.25 3.81
C 0.05 -0.73 -3.82
H 0.38 2.34 0.97
C -0.02 0.30 1.50
C -0.03 0.58 2.96
C -0.21 -1.23 -0.31
C 0.02 -0.22 -1.24
C 0.03 -0.50 -2.64
H 0.06 -0.93 -4.86
SMILES: C#Cc1ccc(C=O)cc1F

19
C6H11NO
C -0.39 -1.04 1.11
C 0.48 1.39 1.03
H 0.62 -1.15 1.49
C -0.59 0.39 0.58
H -1.62 -2.04 -0.37
H -1.59 0.76 0.80
C 0.81 1.25 -1.19
H 0.08 2.41 1.04
H 1.06 -1.19 -1.11
H -1.09 -1.29 1.91
N 0.06 -1.12 -1.22
H 0.42 2.24 -1.44
H -0.10 -2.88 -0.07
C -0.56 -1.90 -0.14
H -1.22 0.52 -1.54
H 0.92 1.16 1.99
O 1.51 1.30 0.04
C -0.33 0.27 -0.95
H 1.50 0.92 -1.97
SMILES: C1C[C@H]2COC[C@H]2N1

24
C7H12BNO3
H -0.43 -3.63 1.91
H 2.85 2.49 0.95
H 0.88 -3.37 3.18
C 1.00 0.95 0.58
C -1.51 -0.65 -1.70
H -2.36 1.43 -0.24
C -1.48 1.60 -0.87
H 0.88 1.14 -1.98
C -0.04 -0.03 0.14
O 1.65 1.71 -1.83
H -0.87 2.36 -0.39
O 2.85 2.57 -0.01
C -0.19 -1.24 0.72
H -1.79 1.97 -1.84
H -0.90 -1.94 0.29
H -1.90 -0.24 -2.63
O 1.29 1.10 1.77
H 1.31 -1.13 2.30
C 0.33 -2.99 2.34
N -0.71 0.37 -1.05
C 0.56 -1.76 1.85
H -0.90 -1.52 -1.92
H -2.37 -0.97 -1.08
B 1.87 1.79 -0.51
SMILES: C=C/C=C(\C(=O)B(O)O)N(C)C

20
C5H12N2S
H 1.33 1.77 0.69
H 1.18 0.55 -2.85
H -0.94 0.18 -1.55
H -2.05 0.43 1.28
N 0.64 0.12 1.58
C 1.15 0.70 0.57
S -1.16 -1.69 0.58
H -0.98 1.55 -2.46
H 0.23 -1.67 2.52
H 1.14 -1.88 1.03
H -3.29 -0.81 1.04
N -0.53 1.10 -1.67
C 1.52 0.14 -0.77
C -2.31 -0.61 1.45
H -2.31 -0.83 2.51
C 0.35 -1.30 1.51
H 2.60 0.15 -0.87
H 1.34 1.99 -1.85
C 0.91 0.99 -1.88
H 1.18 -0.89 -0.87
SMILES: CSC/N=C\CCN

24
C8H9BrN2O3S
H -1.85 -0.98 -0.76
O 0.57 1.65 3.22
C -0.12 -2.23 -0.50
C 0.21 2.80 1.40
H 1.90 -1.51 -0.33
C 0.49 1.55 1.86
H -2.15 -2.71 -0.99
H 0.27 -3.17 -0.89
C 0.73 0.19 1.30
H -0.56 -0.60 -4.02
C -1.44 -1.91 -1.16
H -0.95 0.22 -2.48
N 0.60 0.09 -0.04
C 0.95 -1.16 -0.71
O -1.32 -1.79 -2.58
S 1.21 -0.85 -2.48
C -0.55 -0.69 -2.93
Br -0.03 3.37 -0.35
C 0.33 2.94 3.48
H 0.34 3.25 4.51
O 1.00 -0.75 2.03
H -0.27 -2.34 0.58
N 0.10 3.68 2.44
H 0.55 0.93 -0.60
SMILES: O=C(N[C@H]1CCOCS1)c1ocnc1Br